Conformers (calculated, isolated molecules, atoms numbered as in the SMILES, hydrogens last, from a machine-learned potential, ±0.004 eV)

C#CCOc1cccc(N(C)C)c1:

conformer: shape | energy above the lowest (eV)
1: C2-C3-O4-C5 75°; C3-O4-C5-C6 -3°; C8-C9-N10-C11 -164° | 0.000
2: C2-C3-O4-C5 75°; C3-O4-C5-C6 -4°; C8-C9-N10-C11 20° | 0.001
3: C2-C3-O4-C5 76°; C3-O4-C5-C6 173°; C8-C9-N10-C11 161° | 0.003
4: C2-C3-O4-C5 -180°; C3-O4-C5-C6 0°; C8-C9-N10-C11 20° | 0.017
5: C2-C3-O4-C5 -179°; C3-O4-C5-C6 179°; C8-C9-N10-C11 -162° | 0.036

CS[C@@H]1CO[C@@H](S)C1:

1: C1-S2-C3-C4 -71°; O5-C6-S7-H16 -58° | 0.000
2: C1-S2-C3-C4 55°; O5-C6-S7-H16 -60° | 0.000
3: C1-S2-C3-C4 55°; O5-C6-S7-H16 -61° | 0.001
4: C1-S2-C3-C4 -176°; O5-C6-S7-H16 -59° | 0.003
5: C1-S2-C3-C4 -173°; O5-C6-S7-H16 -64° | 0.022

CS[C@@H]1CO[C@H](S)C1:

1: C1-S2-C3-C4 -70°; O5-C6-S7-H16 64° | 0.000
2: C1-S2-C3-C4 -175°; O5-C6-S7-H16 64° | 0.018
3: C1-S2-C3-C4 55°; O5-C6-S7-H16 69° | 0.073
4: C1-S2-C3-C4 -179°; O5-C6-S7-H16 -67° | 0.079
5: C1-S2-C3-C4 -70°; O5-C6-S7-H16 -64° | 0.090

c1coc(CO[SiH2]c2cccs2)c1:

1: O3-C4-C5-O6 67°; C4-C5-O6-Si7 51°; C5-O6-Si7-C8 55°; O6-Si7-C8-C9 65° | 0.000
2: O3-C4-C5-O6 63°; C4-C5-O6-Si7 80°; C5-O6-Si7-C8 -56°; O6-Si7-C8-C9 116° | 0.003
3: O3-C4-C5-O6 77°; C4-C5-O6-Si7 98°; C5-O6-Si7-C8 -53°; O6-Si7-C8-C9 102° | 0.013
4: O3-C4-C5-O6 -68°; C4-C5-O6-Si7 -88°; C5-O6-Si7-C8 56°; O6-Si7-C8-C9 67° | 0.021

C#CCN(C=O)CS:

1: C2-C3-N4-C5 131°; C3-N4-C5-O6 166°; C3-N4-C7-S8 -79°; N4-C7-S8-H15 -70° | 0.000
2: C2-C3-N4-C5 -141°; C3-N4-C5-O6 6°; C3-N4-C7-S8 63°; N4-C7-S8-H15 -84° | 0.037
3: C2-C3-N4-C5 128°; C3-N4-C5-O6 173°; C3-N4-C7-S8 -67°; N4-C7-S8-H15 85° | 0.054
4: C2-C3-N4-C5 112°; C3-N4-C5-O6 -176°; C3-N4-C7-S8 100°; N4-C7-S8-H15 73° | 0.078
5: C2-C3-N4-C5 119°; C3-N4-C5-O6 2°; C3-N4-C7-S8 98°; N4-C7-S8-H15 -66° | 0.107

OB(O)[C@@H]1CC[C@@H]2O[C@@H](C#Cc3cncc4ccccc34)C[C@@H]2C1:

1: H25-O1-B2-O3 -180°; O1-B2-O3-H26 -179°; O1-B2-C4-C5 11°; B2 on C4 equatorial; O8 on C7 axial; C22 on C23 equatorial | 0.000
2: H25-O1-B2-O3 180°; O1-B2-O3-H26 -180°; O1-B2-C4-C5 119°; B2 on C4 equatorial; O8 on C7 axial; C22 on C23 equatorial | 0.007
3: H25-O1-B2-O3 180°; O1-B2-O3-H26 180°; O1-B2-C4-C5 113°; B2 on C4 equatorial; O8 on C7 axial; C22 on C23 equatorial | 0.009
4: H25-O1-B2-O3 0°; O1-B2-O3-H26 -1°; O1-B2-C4-C5 114°; B2 on C4 equatorial; O8 on C7 axial; C22 on C23 equatorial | 0.025
5: H25-O1-B2-O3 0°; O1-B2-O3-H26 0°; O1-B2-C4-C5 -171°; B2 on C4 equatorial; O8 on C7 axial; C22 on C23 equatorial | 0.033